# Computed geometry and vibrations of CC(C)(C)c1cccc(S(=O)(=O)NCC(N)=O)c1, C12H18N2O3S (gas phase, Å, at the energy minimum)

36
CC(C)(C)c1cccc(S(=O)(=O)NCC(N)=O)c1
C -1.001 -1.020 2.846
H -0.515 -3.242 1.044
H 0.218 3.635 -2.858
H -1.704 -0.314 2.402
C -0.158 -1.906 -2.042
H -1.495 1.178 -0.988
O 1.622 1.451 -2.346
C -1.376 1.947 -1.752
H -1.420 -2.022 2.758
N -0.762 1.447 -2.980
C -0.637 3.108 -1.100
H -0.907 -0.786 3.907
H 0.997 0.684 3.449
C -0.272 -2.503 0.292
H 0.915 0.642 -0.074
C 0.212 -1.250 0.687
H -2.367 2.314 -2.017
H 0.555 4.665 -1.528
H -1.407 0.979 -3.601
H 0.253 1.254 1.955
C 0.328 -0.664 -1.656
C 0.522 -0.334 -0.315
O -0.688 3.253 0.106
C 1.336 -1.917 2.811
C -0.449 -2.832 -1.046
N -0.045 3.979 -1.951
H -0.814 -3.813 -1.315
H 1.902 0.612 1.941
S 0.634 0.567 -2.872
H -0.282 -2.139 -3.089
H 2.319 -1.860 2.343
C 0.369 -0.918 2.166
C 0.911 0.494 2.379
H 1.448 -1.693 3.872
H 0.976 -2.942 2.720
O 0.778 -0.054 -4.147

Vibrational wavenumbers, cm⁻¹: 24, 32, 38, 51, 85, 121, 135, 136, 219, 234, 242, 247, 259, 276, 321, 334, 341, 346, 349, 370, 389, 424, 451, 481, 488, 496, 525, 533, 537, 574, 605, 620, 650, 686, 701, 714, 779, 812, 820, 885, 894, 934, 947, 949, 957, 965, 1006, 1013, 1018, 1049, 1055, 1106, 1111, 1129, 1132, 1152, 1192, 1206, 1246, 1248, 1267, 1308, 1319, 1335, 1348, 1383, 1401, 1406, 1409, 1434, 1448, 1458, 1486, 1489, 1490, 1495, 1508, 1516, 1520, 1530, 1622, 1629, 1643, 1774, 3028, 3030, 3033, 3059, 3106, 3107, 3109, 3112, 3113, 3113, 3114, 3183, 3198, 3213, 3221, 3570, 3582, 3707
Zero-point energy: 8.087 eV
Entropy at 298.15 K (vibrations below 60 cm^-1 counted as 60): 569.7 J/(mol K)
Rotational constants (GHz): 0.545, 0.301, 0.225